Computed positions (pm), a relaxed molecule. Atoms in the order of the SMILES, hydrogens last

29
C13H14O2
C 87.6 491.5 322.3
O 156.2 368.6 308.0
C 102.6 277.7 222.8
C -14.4 296.9 150.2
C -59.5 195.7 65.7
C 9.4 75.5 51.3
C -42.8 -26.0 -39.5
C 12.8 -145.4 -68.1
C -47.3 -238.4 -160.6
C 6.3 -357.8 -192.1
C -53.5 -453.8 -286.5
C -183.3 -418.5 -355.1
O 1.8 -560.1 -308.2
C 127.2 58.4 125.9
C 173.1 157.5 210.1
H 82.0 544.6 227.2
H 145.4 549.8 393.1
H -13.1 476.1 361.4
H -70.8 388.6 157.9
H -150.5 211.3 9.3
H -136.1 -0.7 -88.9
H 106.2 -175.4 -22.3
H -140.9 -207.9 -206.2
H 99.7 -390.0 -147.6
H -262.2 -402.3 -281.7
H -172.6 -326.9 -413.0
H -211.1 -500.1 -420.9
H 183.7 -33.4 118.1
H 263.7 144.7 267.5

SMILES: COc1ccc(/C=C/C=C/C(C)=O)cc1